Reaction enthalpies from bond strengths (computed, gas phase, 298.15 K, bond dissociation enthalpies in kJ/mol, machine-learned potential, ±2 kJ/mol):

COCN1CCCO1 + CCl → C + COCN1OCCC1Cl; broken H-C in COCN1CCCO1 395.9, C-Cl in CCl 349.7; formed H-C in C 438.0, C-Cl in COCN1OCCC1Cl 339.8; ΔH 745.6 - 777.8 = -32.2 kJ/mol